Conformers, calculated (gas phase, atoms numbered as in the SMILES, hydrogens last, machine-learned potential, ±0.4 kJ/mol)

**CC(=O)NN[C@@H]1C[C@H](Oc2ncc(Cl)cn2)C1**

conformer,shape,energy above the lowest (kJ/mol)
1,C1-C2-N4-N5 -169°; C2-N4-N5-C6 -98°; N4-N5-C6-C7 44°; C7-C8-O9-C10 75°; C8-O9-C10-N11 -179°,0.0
2,C1-C2-N4-N5 169°; C2-N4-N5-C6 98°; N4-N5-C6-C7 64°; C7-C8-O9-C10 77°; C8-O9-C10-N11 0°,0.3
3,C1-C2-N4-N5 -170°; C2-N4-N5-C6 -100°; N4-N5-C6-C7 172°; C7-C8-O9-C10 -178°; C8-O9-C10-N11 0°,1.9
4,C1-C2-N4-N5 -172°; C2-N4-N5-C6 -88°; N4-N5-C6-C7 -79°; C7-C8-O9-C10 -177°; C8-O9-C10-N11 0°,2.3
5,C1-C2-N4-N5 172°; C2-N4-N5-C6 87°; N4-N5-C6-C7 180°; C7-C8-O9-C10 -179°; C8-O9-C10-N11 0°,2.4

**CC(=O)NN[C@@H]1C[C@@H](Oc2ncc(Cl)cn2)C1**

conformer,shape,energy above the lowest (kJ/mol)
1,C1-C2-N4-N5 172°; C2-N4-N5-C6 87°; N4-N5-C6-C7 176°; C7-C8-O9-C10 -76°; C8-O9-C10-N11 180°,0.0
2,C1-C2-N4-N5 172°; C2-N4-N5-C6 87°; N4-N5-C6-C7 174°; C7-C8-O9-C10 178°; C8-O9-C10-N11 -179°,0.1
3,C1-C2-N4-N5 175°; C2-N4-N5-C6 85°; N4-N5-C6-C7 176°; C7-C8-O9-C10 -75°; C8-O9-C10-N11 -180°,0.1
4,C1-C2-N4-N5 -170°; C2-N4-N5-C6 -100°; N4-N5-C6-C7 170°; C7-C8-O9-C10 -79°; C8-O9-C10-N11 -1°,3.4
5,C1-C2-N4-N5 15°; C2-N4-N5-C6 110°; N4-N5-C6-C7 -75°; C7-C8-O9-C10 -76°; C8-O9-C10-N11 0°,8.4

**CC(=O)c1cocc1Cc1ccccc1**

conformer,shape,energy above the lowest (kJ/mol)
1,C1-C2-C4-C5 0°; C7-C8-C9-C10 0°; C8-C9-C10-C11 89°,0.0
2,C1-C2-C4-C5 8°; C7-C8-C9-C10 -104°; C8-C9-C10-C11 62°,1.5
3,C1-C2-C4-C5 -8°; C7-C8-C9-C10 99°; C8-C9-C10-C11 105°,1.9